**Computed conformers (isolated molecules, atoms numbered as in the SMILES, hydrogens last, ±0.1 kcal/mol)**

C=CCC(=N)OCP(C)C:

| conformer | shape | ΔE (kcal/mol) |
| --- | --- | --- |
| 1 | C1-C2-C3-C4 111°; C2-C3-C4-N5 -19°; C3-C4-O6-C7 177°; C4-O6-C7-P8 179°; O6-C7-P8-C9 -52° | 0.00 |
| 2 | C1-C2-C3-C4 112°; C2-C3-C4-N5 -15°; C3-C4-O6-C7 178°; C4-O6-C7-P8 104°; O6-C7-P8-C9 52° | 0.14 |
| 3 | C1-C2-C3-C4 -119°; C2-C3-C4-N5 116°; C3-C4-O6-C7 179°; C4-O6-C7-P8 -104°; O6-C7-P8-C9 51° | 0.59 |
| 4 | C1-C2-C3-C4 -119°; C2-C3-C4-N5 -114°; C3-C4-O6-C7 -178°; C4-O6-C7-P8 176°; O6-C7-P8-C9 50° | 0.97 |
| 5 | C1-C2-C3-C4 112°; C2-C3-C4-N5 -14°; C3-C4-O6-C7 179°; C4-O6-C7-P8 -177°; O6-C7-P8-C9 -174° | 1.12 |

C=CCC(=N)OCc1ccc(Cl)cc1:

| conformer | shape | ΔE (kcal/mol) |
| --- | --- | --- |
| 1 | C1-C2-C3-C4 -112°; C2-C3-C4-N5 17°; C3-C4-O6-C7 -177°; C4-O6-C7-C8 179°; O6-C7-C8-C9 -86° | 0.00 |
| 2 | C1-C2-C3-C4 111°; C2-C3-C4-N5 -19°; C3-C4-O6-C7 177°; C4-O6-C7-C8 -178°; O6-C7-C8-C9 73° | 0.01 |
| 3 | C1-C2-C3-C4 -6°; C2-C3-C4-N5 96°; C3-C4-O6-C7 172°; C4-O6-C7-C8 -80°; O6-C7-C8-C9 -70° | 0.16 |
| 4 | C1-C2-C3-C4 119°; C2-C3-C4-N5 103°; C3-C4-O6-C7 171°; C4-O6-C7-C8 -76°; O6-C7-C8-C9 137° | 0.78 |
| 5 | C1-C2-C3-C4 116°; C2-C3-C4-N5 104°; C3-C4-O6-C7 177°; C4-O6-C7-C8 -177°; O6-C7-C8-C9 -117° | 1.17 |